## Electron affinities of radicals (calculated, isolated molecules, 298.15 K, ±1.9 kJ/mol)

radical: anion; electron affinity (kJ/mol)
CC#CC1=CC(C[O])C1: CC#CC1=CC(C[O-])C1; 191.6
[CH2]C(=O)C1=CCC1: [CH2-]C(=O)C1=CCC1; 189.4
[CH2]C(=O)C1C=C(F)C1: [CH2-]C(=O)C1C=C(F)C1; 200.8
CC(=O)[C]1C=C(F)C1: CC(=O)[C-]1C=C(F)C1; 151.9
[CH2]C(=O)NC1C=CC1: [CH2-]C(=O)NC1C=CC1; 154.6
CC(=O)[N]C1C=CC1: CC(=O)[N-]C1C=CC1; 261.4
CC(C)C1C=C([NH])C1: CC(C)C1C=C([NH-])C1; 131.8